One bond to hydrogen stretched or pressed, computed positions (Å) and forces (eV/Å, ±0.009). Atoms in the order of the SMILES, hydrogens last

molecule,bond,relaxed length (Å),length (Å),"force on H, away from its neighbour (eV/Å)",energy above the relaxed shape (eV)
CP(C)C(=O)C(=O)Cl,C1–H9,1.09,1.19,-2.68,0.16
COc1ccc([C@@](O)(CC#N)OC)cc1,C1–H17,1.09,1.00,3.70,0.15

CP(C)C(=O)C(=O)Cl

{"atoms": ["C", "P", "C", "C", "O", "C", "O", "Cl", "H", "H", "H", "H", "H", "H"],
 "positions": [[1.01, 0.58, 1.64], [0.09, 1.0, 0.12], [-1.55, 0.25, 0.46], [0.83, -0.31, -0.95], [1.9, -0.83, -0.75], [0.04, -0.62, -2.25], [-0.89, 0.02, -2.61], [0.66, -2.0, -3.14], [2.16, 0.84, 1.48], [0.62, 1.19, 2.46], [0.91, -0.47, 1.9], [-2.18, 0.32, -0.42], [-2.02, 0.84, 1.26], [-1.48, -0.78, 0.79]],
 "forces": [[2.32, 0.55, -0.33], [0.1, 0.02, -0.01], [-0.01, 0.0, 0.04], [-0.01, 0.02, -0.01], [0.01, -0.02, -0.01], [0.03, -0.03, 0.0], [-0.03, 0.02, 0.0], [-0.01, 0.01, 0.01], [-2.59, -0.58, 0.36], [0.09, 0.02, -0.02], [0.1, 0.02, -0.01], [0.0, 0.0, 0.0], [0.01, -0.01, -0.01], [0.0, -0.01, 0.0]]}

COc1ccc([C@@](O)(CC#N)OC)cc1

{"atoms": ["C", "O", "C", "C", "C", "C", "C", "O", "C", "C", "N", "O", "C", "C", "C", "H", "H", "H", "H", "H", "H", "H", "H", "H", "H", "H", "H", "H"],
 "positions": [[-1.02, 1.23, 4.38], [0.17, 0.9, 3.69], [0.06, 0.62, 2.37], [1.25, 0.29, 1.72], [1.24, -0.01, 0.37], [0.05, 0.02, -0.36], [0.09, -0.28, -1.85], [-1.22, -0.48, -2.29], [0.74, 0.9, -2.6], [0.65, 0.7, -4.04], [0.5, 0.52, -5.17], [0.92, -1.38, -2.15], [0.5, -2.61, -1.57], [-1.12, 0.35, 0.29], [-1.13, 0.66, 1.65], [-0.73, 1.41, 5.41], [-1.68, 0.48, 4.34], [-1.47, 2.13, 3.96], [2.17, 0.26, 2.29], [2.17, -0.29, -0.12], [-1.19, -0.62, -3.24], [0.22, 1.81, -2.33], [1.79, 0.98, -2.3], [-0.51, -2.87, -1.89], [1.2, -3.36, -1.92], [0.52, -2.56, -0.48], [-2.05, 0.37, -0.27], [-2.06, 0.91, 2.13]],
 "forces": [[2.24, 2.66, 0.15], [0.12, 0.0, -0.04], [0.0, 0.0, 0.03], [0.01, 0.01, 0.01], [0.0, -0.01, 0.0], [-0.01, -0.01, -0.01], [0.0, 0.03, -0.03], [0.01, 0.0, 0.02], [0.0, 0.0, 0.03], [0.01, 0.0, 0.04], [-0.01, -0.01, -0.05], [-0.01, 0.0, 0.02], [0.02, -0.01, -0.02], [0.01, 0.0, 0.02], [-0.02, 0.0, -0.02], [0.03, 0.06, 0.01], [-2.43, -2.79, -0.16], [0.05, 0.06, 0.02], [0.0, 0.0, 0.0], [0.0, 0.0, -0.01], [0.0, 0.0, -0.01], [0.01, -0.01, 0.0], [-0.01, 0.0, -0.01], [-0.02, 0.0, -0.01], [0.0, 0.01, 0.0], [0.0, 0.0, 0.01], [-0.01, 0.0, -0.01], [0.0, 0.0, 0.0]]}